A distorted molecule, calculated positions (Å) and forces (eV/Å, ±0.009). Atoms in the order of the SMILES, hydrogens last

C[S@@](=O)CC(=N)OCc1ccc(F)cc1

Energy above the relaxed shape: 3.330 eV

C1: at (-0.578, -1.685, -1.422); force (-0.416, 4.483, 1.118)
S2: at (-2.358, -1.638, -1.536); force (-1.162, -1.810, 2.206)
O3: at (-2.853, -2.283, -0.212); force (0.723, 1.203, -2.169)
C4: at (-2.627, 0.144, -1.415); force (-0.261, -1.028, 2.234)
C5: at (-1.954, 0.720, -0.192); force (0.119, 0.229, -4.924)
N6: at (-2.094, 0.381, 0.955); force (1.202, 0.933, 3.960)
O7: at (-1.058, 1.609, -0.659); force (0.214, 0.897, 0.076)
C8: at (-0.203, 2.150, 0.299); force (1.311, -2.179, 4.667)
C9: at (0.941, 1.094, 0.646); force (1.136, -0.573, -0.838)
C10: at (1.015, 0.151, 1.795); force (-4.556, 6.993, -3.970)
C11: at (1.986, -0.645, 1.885); force (2.433, -6.162, 5.352)
C12: at (2.923, -0.763, 0.951); force (4.761, -2.208, -1.018)
F13: at (3.952, -1.697, 1.158); force (-1.227, 0.559, 0.158)
C14: at (3.111, -0.004, -0.126); force (-12.057, 4.399, 6.869)
C15: at (1.997, 0.995, -0.282); force (1.034, -0.969, 0.182)
H16: at (-0.310, -1.234, -0.407); force (-0.217, -0.690, -1.335)
H17: at (-0.280, -2.655, -1.476); force (0.862, -2.691, -0.358)
H18: at (-0.190, -1.017, -2.229); force (-0.018, -0.753, 0.539)
H19: at (-3.681, 0.261, -1.273); force (-0.710, -0.083, -0.400)
H20: at (-2.273, 0.514, -2.316); force (0.491, 1.098, -1.594)
H21: at (-2.783, -0.281, 1.108); force (-1.490, -1.686, 0.180)
H22: at (0.294, 3.033, -0.041); force (-0.236, 0.518, -0.457)
H23: at (-0.697, 2.281, 1.377); force (0.450, 0.245, -2.608)
H24: at (0.278, 0.314, 2.488); force (-1.594, -0.185, 1.751)
H25: at (2.002, -1.340, 2.831); force (0.348, 1.250, -2.061)
H26: at (3.756, -0.120, -0.723); force (8.898, -1.421, -8.102)
H27: at (2.023, 1.659, -1.164); force (-0.041, -0.372, 0.540)